A relaxed molecule: calculated positions (bohr); atoms in the order of the SMILES, hydrogens last

atom x y z
C1 2.970 0.144 -4.464
S2 0.853 1.966 -2.553
O3 2.399 3.202 -0.559
C4 -0.627 -0.852 -1.059
O5 -1.922 -2.183 -2.898
C6 -2.396 0.074 0.990
O7 -4.652 -0.039 0.638
C8 -1.308 1.225 3.371
N9 -0.308 -0.793 5.079
O10 0.373 -0.120 7.164
O11 -0.243 -2.955 4.264
H12 4.248 -0.874 -3.217
H13 1.866 -1.133 -5.636
H14 4.013 1.477 -5.628
H15 0.921 -1.949 -0.252
H16 -3.700 -1.872 -2.596
H17 0.276 2.466 2.937
H18 -2.766 2.214 4.420

SMILES: C[S@](=O)[C@H](O)C(=O)C[N+](=O)[O-]